# Computed conformers (gas phase, atoms numbered as in the SMILES, hydrogens last, from a machine-learned potential, ±0.1 kcal/mol)

## C=C[C@@H](S)N/C=C\C(=O)O

conformer: shape, energy above the lowest (kcal/mol)
1: C1-C2-C3-S4 5°; C2-C3-S4-H15 66°; C2-C3-N5-C6 -50°; C3-N5-C6-C7 -163°; C6-C7-C8-O9 -1°; hydrogen bond N5-H···O9 1.96 Å, 0.00
2: C1-C2-C3-S4 3°; C2-C3-S4-H15 -179°; C2-C3-N5-C6 150°; C3-N5-C6-C7 165°; C6-C7-C8-O9 1°; hydrogen bond N5-H···O9 1.98 Å, 0.02
3: C1-C2-C3-S4 -127°; C2-C3-S4-H15 -51°; C2-C3-N5-C6 150°; C3-N5-C6-C7 171°; C6-C7-C8-O9 0°; hydrogen bond N5-H···O9 1.95 Å, 0.07
4: C1-C2-C3-S4 114°; C2-C3-S4-H15 59°; C2-C3-N5-C6 47°; C3-N5-C6-C7 168°; C6-C7-C8-O9 0°; hydrogen bond N5-H···O9 1.97 Å, 0.20
5: C1-C2-C3-S4 -3°; C2-C3-S4-H15 -63°; C2-C3-N5-C6 154°; C3-N5-C6-C7 168°; C6-C7-C8-O9 1°; hydrogen bond N5-H···O9 1.97 Å, 0.30

## FC(F)(F)c1ccc([C@@H](Cl)CCl)cc1

1: F1-C2-C5-C6 145°; C7-C8-C9-Cl10 127°; C8-C9-C11-Cl12 64°, 0.00
2: F1-C2-C5-C6 143°; C7-C8-C9-Cl10 133°; C8-C9-C11-Cl12 172°, 1.07
3: F1-C2-C5-C6 25°; C7-C8-C9-Cl10 -37°; C8-C9-C11-Cl12 -61°, 1.65